Computed conformers (isolated molecules, atoms numbered as in the SMILES, hydrogens last, ±0.1 kcal/mol)

COc1csc(/N=N/c2cnccn2)n1

conformer: shape | energy above the lowest (kcal/mol)
1: C1-O2-C3-C4 179°; S5-C6-N7-N8 0°; N7-N8-C9-C10 -13° | 0.00
2: C1-O2-C3-C4 -179°; S5-C6-N7-N8 178°; N7-N8-C9-C10 -22° | 2.88
3: C1-O2-C3-C4 180°; S5-C6-N7-N8 -180°; N7-N8-C9-C10 -180° | 3.21

COc1csc(NS(=O)(=O)c2cnnnc2)n1

1: C1-O2-C3-C4 174°; S5-C6-N7-S8 -54°; C6-N7-S8-O9 -174°; N7-S8-C11-C12 -91° | 0.00
2: C1-O2-C3-C4 165°; S5-C6-N7-S8 -78°; C6-N7-S8-O9 57°; N7-S8-C11-C12 -96° | 0.17
3: C1-O2-C3-C4 179°; S5-C6-N7-S8 158°; C6-N7-S8-O9 -46°; N7-S8-C11-C12 86° | 0.81
4: C1-O2-C3-C4 -1°; S5-C6-N7-S8 160°; C6-N7-S8-O9 -44°; N7-S8-C11-C12 -91° | 1.14

COc1csc(S(=O)(=O)[C@]23CCCCC[C@H]2CSCC3)c1

1: C1-O2-C3-C4 1°; S5-C6-S7-O8 -161°; C6-S7-C10-C11 52°; S7 on C10 axial; C11 on C10 equatorial; C15 on C16 axial | 0.00
2: C1-O2-C3-C4 -180°; S5-C6-S7-O8 -161°; C6-S7-C10-C11 52°; S7 on C10 axial; C11 on C10 equatorial; C15 on C16 axial | 1.20
3: C1-O2-C3-C4 0°; S5-C6-S7-O8 -148°; C6-S7-C10-C11 66°; S7 on C10 axial; C11 on C10 equatorial; C15 on C16 axial | 2.73
4: C1-O2-C3-C4 1°; S5-C6-S7-O8 -145°; C6-S7-C10-C11 -57°; S7 on C10 axial; C11 on C10 equatorial; C15 on C16 axial | 2.89
5: C1-O2-C3-C4 -1°; S5-C6-S7-O8 30°; C6-S7-C10-C11 -47°; S7 on C10 axial; C11 on C10 equatorial; C15 on C16 axial | 3.84

COc1csc(S(=O)(=O)[C@]23CCCCC[C@@H]2CSCC3)c1

1: C1-O2-C3-C4 0°; S5-C6-S7-O8 -149°; C6-S7-C10-C11 -58°; S7 on C10 axial; C11 on C10 equatorial; C15 on C16 equatorial | 0.00
2: C1-O2-C3-C4 -2°; S5-C6-S7-O8 147°; C6-S7-C10-C11 -63°; S7 on C10 axial; C11 on C10 equatorial; C15 on C16 equatorial | 0.40
3: C1-O2-C3-C4 1°; S5-C6-S7-O8 -148°; C6-S7-C10-C11 69°; S7 on C10 axial; C11 on C10 equatorial; C15 on C16 equatorial | 0.51
4: C1-O2-C3-C4 1°; S5-C6-S7-O8 -155°; C6-S7-C10-C11 -62°; S7 on C10 axial; C11 on C10 equatorial; C15 on C16 equatorial | 0.60
5: C1-O2-C3-C4 -179°; S5-C6-S7-O8 149°; C6-S7-C10-C11 -62°; S7 on C10 axial; C11 on C10 equatorial; C15 on C16 equatorial | 1.15

COc1cscc1OC(=O)[C@H]1CSC[C@H]1[Si](C)(C)C

1: C1-O2-C3-C4 -4°; C6-C7-O8-C9 114°; C7-O8-C9-O10 -6°; O8-C9-C11-C12 59°; C14-C15-Si16-C17 21° | 0.00
2: C1-O2-C3-C4 7°; C6-C7-O8-C9 -115°; C7-O8-C9-O10 16°; O8-C9-C11-C12 71°; C14-C15-Si16-C17 22° | 0.40
3: C1-O2-C3-C4 2°; C6-C7-O8-C9 -113°; C7-O8-C9-O10 7°; O8-C9-C11-C12 -5°; C14-C15-Si16-C17 167° | 1.00
4: C1-O2-C3-C4 -3°; C6-C7-O8-C9 113°; C7-O8-C9-O10 -8°; O8-C9-C11-C12 -50°; C14-C15-Si16-C17 55° | 1.09
5: C1-O2-C3-C4 0°; C6-C7-O8-C9 7°; C7-O8-C9-O10 -4°; O8-C9-C11-C12 166°; C14-C15-Si16-C17 78° | 1.52

COc1cscc1OC(=O)[C@H]1CSC[C@@H]1[Si](C)(C)C

1: C1-O2-C3-C4 4°; C6-C7-O8-C9 -114°; C7-O8-C9-O10 7°; O8-C9-C11-C12 115°; C14-C15-Si16-C17 -66° | 0.00
2: C1-O2-C3-C4 1°; C6-C7-O8-C9 -115°; C7-O8-C9-O10 3°; O8-C9-C11-C12 -85°; C14-C15-Si16-C17 138° | 1.10
3: C1-O2-C3-C4 8°; C6-C7-O8-C9 -116°; C7-O8-C9-O10 16°; O8-C9-C11-C12 68°; C14-C15-Si16-C17 -61° | 1.73
4: C1-O2-C3-C4 -3°; C6-C7-O8-C9 109°; C7-O8-C9-O10 -4°; O8-C9-C11-C12 50°; C14-C15-Si16-C17 -52° | 1.98
5: C1-O2-C3-C4 -106°; C6-C7-O8-C9 1°; C7-O8-C9-O10 -1°; O8-C9-C11-C12 123°; C14-C15-Si16-C17 174° | 2.44